**Tautomers (calculated, isolated molecules, 298.15 K, ±1.2 to 3 kJ/mol)**

tautomer A,tautomer B,ΔH (A to B) (kJ/mol),ΔG (A to B) (kJ/mol),B at equilibrium (%)
COc1ccc(CC=C=O)cc1,COc1ccc(CC#CO)cc1,128.8,123.5,<1
CP(C)CC=C=O,CP(C)CC#CO,120.7,116.7,<1
CSCC=C=O,CSCC#CO,129.8,125.8,<1
C[Si](C)(C)CC=C=O,C[Si](C)(C)CC#CO,116.0,112.5,<1
Cc1ccc(CC(=C=O)CC(=O)O)cc1,Cc1ccc(CC(=C=O)C=C(O)O)cc1,85.6,85.7,<1
N#Cc1ccc(C(=C=O)CCC(=O)O)cc1,N#Cc1ccc(C(=C=O)CC=C(O)O)cc1,105.0,102.8,<1